Computed isomers (gas phase, 298.15 K, ±0.9 kJ/mol)

**C12H18O3**

isomer: enthalpy above the lowest of these (kJ/mol)
C=C[C@@H]1CC[C@@H](OC(C)=O)[C@H](C(C)=O)C1: 0
C=C[C@@H]1CC[C@H](OC(C)=O)[C@H](C(C)=O)C1: 1
C=C[C@@H]1CC[C@H](OC(C)=O)[C@@H](C(C)=O)C1: 6
C=C[C@@H]1CC[C@@H](OC(C)=O)[C@@H](C(C)=O)C1: 11

**C8H12S2**

C=C[C@@H](S/C=C\S)C1CC1: 0
C=C[C@@H](S/C=C/S)C1CC1: 5